## Bond strengths, computed (isolated molecules, 298.15 K, machine-learned potential, ±0.03 eV)

### COC(=O)NC(=O)NCc1ccccc1

{"bond": "C-H", "radicals_formed": "COC(=O)NC(=O)N[CH]c1ccccc1 + hydrogen atom ([H])", "bond_dissociation_enthalpy_ev": 3.554}
{"bond": "C-N", "radicals_formed": "COC(=O)NC([NH])=O + benzyl radical ([CH2]c1ccccc1)", "bond_dissociation_enthalpy_ev": 3.781}
{"bond": "C-O", "radicals_formed": "methyl radical ([CH3]) + [O]C(=O)NC(=O)NCc1ccccc1", "bond_dissociation_enthalpy_ev": 3.946}
{"bond": "C-C", "radicals_formed": "[CH2]NC(=O)NC(=O)OC + phenyl radical ([c]1ccccc1)", "bond_dissociation_enthalpy_ev": 4.172}
{"bond": "C-H", "radicals_formed": "[CH2]OC(=O)NC(=O)NCc1ccccc1 + hydrogen atom ([H])", "bond_dissociation_enthalpy_ev": 4.334}
{"bond": "C-O", "radicals_formed": "methoxy radical (C[O]) + O=[C]NC(=O)NCc1ccccc1", "bond_dissociation_enthalpy_ev": 4.399}
{"bond": "C-N", "radicals_formed": "COC(=O)N[C]=O + [NH]Cc1ccccc1", "bond_dissociation_enthalpy_ev": 4.458}
{"bond": "C-N", "radicals_formed": "COC([NH])=O + O=[C]NCc1ccccc1", "bond_dissociation_enthalpy_ev": 4.558}
{"bond": "C-N", "radicals_formed": "CO[C]=O + [NH]C(=O)NCc1ccccc1", "bond_dissociation_enthalpy_ev": 4.645}
{"bond": "N-H", "radicals_formed": "COC(=O)NC(=O)[N]Cc1ccccc1 + hydrogen atom ([H])", "bond_dissociation_enthalpy_ev": 4.878}
{"bond": "C-H", "radicals_formed": "COC(=O)NC(=O)NCc1[c]cccc1 + hydrogen atom ([H])", "bond_dissociation_enthalpy_ev": 4.878}
{"bond": "C-H", "radicals_formed": "COC(=O)NC(=O)NCc1c[c]ccc1 + hydrogen atom ([H])", "bond_dissociation_enthalpy_ev": 4.878}
{"bond": "C-H", "radicals_formed": "COC(=O)NC(=O)NCc1cc[c]cc1 + hydrogen atom ([H])", "bond_dissociation_enthalpy_ev": 4.890}
{"bond": "N-H", "radicals_formed": "COC(=O)[N]C(=O)NCc1ccccc1 + hydrogen atom ([H])", "bond_dissociation_enthalpy_ev": 5.056}

### COc1cccc(C(C)(C)C)c1C#N

{"bond": "C-O", "radicals_formed": "methyl radical ([CH3]) + CC(C)(C)c1cccc([O])c1C#N", "bond_dissociation_enthalpy_ev": 2.876}
{"bond": "C-C", "radicals_formed": "COc1cccc([C](C)C)c1C#N + methyl radical ([CH3])", "bond_dissociation_enthalpy_ev": 3.310}
{"bond": "C-H", "radicals_formed": "[CH2]Oc1cccc(C(C)(C)C)c1C#N + hydrogen atom ([H])", "bond_dissociation_enthalpy_ev": 4.264}
{"bond": "C-C", "radicals_formed": "COc1ccc[c]c1C#N + tert-butyl radical (C[C](C)C)", "bond_dissociation_enthalpy_ev": 4.292}
{"bond": "C-H", "radicals_formed": "[CH2]C(C)(C)c1cccc(OC)c1C#N + hydrogen atom ([H])", "bond_dissociation_enthalpy_ev": 4.403}
{"bond": "C-O", "radicals_formed": "methoxy radical (C[O]) + CC(C)(C)c1ccc[c]c1C#N", "bond_dissociation_enthalpy_ev": 4.449}
{"bond": "C-H", "radicals_formed": "COc1cc[c]c(C(C)(C)C)c1C#N + hydrogen atom ([H])", "bond_dissociation_enthalpy_ev": 4.861}
{"bond": "C-H", "radicals_formed": "COc1c[c]cc(C(C)(C)C)c1C#N + hydrogen atom ([H])", "bond_dissociation_enthalpy_ev": 4.871}
{"bond": "C-H", "radicals_formed": "COc1[c]ccc(C(C)(C)C)c1C#N + hydrogen atom ([H])", "bond_dissociation_enthalpy_ev": 4.920}
{"bond": "C-C", "radicals_formed": "COc1[c]c(C(C)(C)C)ccc1 + [C]#N", "bond_dissociation_enthalpy_ev": 5.677}